Vibrations (calculated, isolated molecules, harmonic)

**CC(=O)CC(=O)C(=O)CCc1ccccc1, C13H14O3**

Vibrational wavenumbers, cm⁻¹: 13, 23, 27, 40, 58, 90, 122, 134, 149, 165, 227, 276, 336, 355, 369, 388, 411, 451, 495, 535, 552, 572, 596, 629, 679, 711, 739, 765, 782, 845, 860, 861, 919, 949, 956, 970, 988, 1002, 1005, 1020, 1042, 1052, 1075, 1106, 1170, 1178, 1196, 1198, 1200, 1229, 1239, 1287, 1334, 1341, 1361, 1374, 1402, 1408, 1434, 1452, 1473, 1485, 1487, 1492, 1534, 1633, 1655, 1762, 1766, 1782, 3030, 3046, 3056, 3065, 3092, 3110, 3116, 3123, 3164, 3167, 3180, 3190, 3198, 3207
Zero-point energy: 151.5 kcal/mol
Entropy at 298.15 K (vibrations below 60 cm^-1 counted as 60): 536.4 J/(mol K)
Rotational constants (GHz): 1.239, 0.243, 0.236

**O[C@@H](c1ccc2ncncc2c1)[C@@H]1COCS1, C12H12N2O2S**

Vibrational wavenumbers, cm⁻¹: 36, 40, 54, 97, 145, 173, 174, 211, 231, 270, 342, 374, 394, 416, 452, 480, 486, 515, 529, 547, 597, 636, 652, 681, 737, 748, 794, 802, 832, 863, 893, 899, 926, 951, 967, 970, 979, 1003, 1007, 1009, 1093, 1105, 1123, 1139, 1164, 1181, 1198, 1212, 1223, 1250, 1268, 1273, 1298, 1303, 1325, 1346, 1378, 1383, 1394, 1411, 1424, 1458, 1474, 1505, 1521, 1533, 1612, 1624, 1678, 3024, 3025, 3039, 3092, 3127, 3148, 3149, 3163, 3191, 3195, 3212, 3763
Zero-point energy: 142.9 kcal/mol
Entropy at 298.15 K (vibrations below 60 cm^-1 counted as 60): 495.6 J/(mol K)
Rotational constants (GHz): 1.123, 0.212, 0.192

**O[C@@H](c1ccc2ncncc2c1)[C@H]1COCS1, C12H12N2O2S**

Vibrational wavenumbers, cm⁻¹: 33, 45, 64, 83, 132, 174, 185, 224, 258, 285, 323, 351, 404, 449, 480, 484, 488, 526, 531, 547, 576, 649, 654, 689, 729, 734, 770, 796, 808, 863, 906, 915, 948, 954, 968, 980, 989, 995, 1008, 1016, 1079, 1094, 1123, 1139, 1165, 1181, 1208, 1213, 1252, 1255, 1266, 1288, 1303, 1312, 1328, 1347, 1365, 1393, 1394, 1415, 1436, 1457, 1465, 1502, 1518, 1534, 1614, 1624, 1676, 2997, 3028, 3035, 3088, 3138, 3150, 3152, 3170, 3192, 3201, 3211, 3729
Zero-point energy: 143.0 kcal/mol
Entropy at 298.15 K (vibrations below 60 cm^-1 counted as 60): 494.5 J/(mol K)
Rotational constants (GHz): 1.155, 0.205, 0.201

**CC(=O)N[N@@]1C[C@@H]1c1ccc(C#N)cc1, C11H11N3O**

Vibrational wavenumbers, cm⁻¹: 35, 41, 59, 75, 94, 124, 155, 186, 211, 268, 309, 372, 388, 408, 428, 448, 496, 509, 552, 564, 639, 653, 664, 709, 741, 802, 818, 856, 865, 899, 957, 977, 987, 994, 1016, 1040, 1057, 1085, 1109, 1130, 1135, 1185, 1196, 1220, 1232, 1248, 1315, 1327, 1339, 1407, 1414, 1447, 1479, 1484, 1496, 1531, 1551, 1612, 1663, 1743, 2280, 3060, 3135, 3147, 3150, 3185, 3196, 3198, 3210, 3211, 3251, 3669
Zero-point energy: 127.9 kcal/mol
Entropy at 298.15 K (vibrations below 60 cm^-1 counted as 60): 497.4 J/(mol K)
Rotational constants (GHz): 2.237, 0.230, 0.224

**CC(=O)N[N@@]1C[C@H]1c1ccc(C#N)cc1, C11H11N3O**

Vibrational wavenumbers, cm⁻¹: 32, 38, 60, 69, 98, 125, 170, 173, 234, 263, 357, 373, 381, 410, 453, 504, 517, 547, 551, 587, 622, 638, 654, 683, 753, 788, 800, 850, 858, 862, 972, 979, 986, 989, 1021, 1040, 1055, 1077, 1105, 1121, 1140, 1182, 1201, 1220, 1228, 1272, 1299, 1321, 1342, 1404, 1412, 1453, 1478, 1495, 1507, 1518, 1554, 1610, 1660, 1762, 2281, 3056, 3135, 3158, 3161, 3173, 3185, 3202, 3212, 3219, 3258, 3611
Zero-point energy: 128.0 kcal/mol
Entropy at 298.15 K (vibrations below 60 cm^-1 counted as 60): 494.9 J/(mol K)
Rotational constants (GHz): 1.215, 0.318, 0.276

**CS(=O)(=O)[C@@H]1N[C@H]1CCO, C5H11NO3S**

Vibrational wavenumbers, cm⁻¹: 43, 72, 98, 154, 197, 202, 244, 276, 314, 361, 390, 435, 511, 534, 577, 608, 744, 787, 815, 844, 895, 923, 975, 978, 1035, 1050, 1081, 1100, 1125, 1165, 1179, 1208, 1252, 1268, 1292, 1314, 1355, 1380, 1389, 1402, 1460, 1461, 1463, 1471, 1480, 1524, 2996, 3043, 3062, 3093, 3103, 3160, 3169, 3175, 3182, 3485, 3734
Zero-point energy: 108.1 kcal/mol
Entropy at 298.15 K (vibrations below 60 cm^-1 counted as 60): 427.8 J/(mol K)
Rotational constants (GHz): 2.603, 0.611, 0.590